Computed electron affinities of radicals (isolated molecules, 298.15 K, ±1.8 kJ/mol):

| radical | anion | electron affinity (kJ/mol) |
| --- | --- | --- |
| [O]B(O)c1cncs1 | [O-]B(O)c1cncs1 | 350.6 |
| [O]CCc1cncs1 | [O-]CCc1cncs1 | 238.1 |
| [O]Cc1cncs1 | [O-]Cc1cncs1 | 239.0 |
| [O]c1cncs1 | [O-]c1cncs1 | 226.5 |
| [S]c1cncs1 | [S-]c1cncs1 | 247.0 |